# Computed reaction thermochemistry (gas phase, 298.15 K, ±3 kJ/mol)

| reaction | ΔH (kJ/mol) | Gibbs energy of reaction (kJ/mol) |
| --- | --- | --- |
| C#Cc1nc(C#C)c(Cl)s1 + Cl (hydrogen chloride) ⇌ C#Cc1csc(C#C)n1 + ClCl (chlorine) | 100.5 | 99.0 |
| C#C (acetylene) + Cc1csc(C#N)n1 ⇌ C#Cc1csc(C#N)n1 + C (methane) | -14.5 | -13.4 |
| C#Cc1nc(C(=O)OC)sc1Cl + Cl (hydrogen chloride) ⇌ C#Cc1csc(C(=O)OC)n1 + ClCl (chlorine) | 101.4 | 99.5 |